Conformers, calculated (gas phase, atoms numbered as in the SMILES, hydrogens last, ±0.4 kJ/mol)

COc1ccc(CC(=N)OCC(=O)O)cc1

| conformer | shape | ΔE (kJ/mol) |
| --- | --- | --- |
| 1 | C1-O2-C3-C4 179°; C5-C6-C7-C8 -81°; C6-C7-C8-N9 0°; C7-C8-O10-C11 -175°; C8-O10-C11-C12 72° | 0.0 |
| 2 | C1-O2-C3-C4 180°; C5-C6-C7-C8 -81°; C6-C7-C8-N9 -107°; C7-C8-O10-C11 -166°; C8-O10-C11-C12 -85°; hydrogen bond O14-H···N9 1.78 Å | 6.4 |
| 3 | C1-O2-C3-C4 180°; C5-C6-C7-C8 -89°; C6-C7-C8-N9 0°; C7-C8-O10-C11 -179°; C8-O10-C11-C12 -179° | 7.4 |
| 4 | C1-O2-C3-C4 0°; C5-C6-C7-C8 -72°; C6-C7-C8-N9 -94°; C7-C8-O10-C11 -176°; C8-O10-C11-C12 70° | 10.9 |
| 5 | C1-O2-C3-C4 -179°; C5-C6-C7-C8 -56°; C6-C7-C8-N9 111°; C7-C8-O10-C11 178°; C8-O10-C11-C12 71° | 11.5 |

COc1ccc(CC(=N)OCCC(C)=O)cc1

| conformer | shape | ΔE (kJ/mol) |
| --- | --- | --- |
| 1 | C1-O2-C3-C4 1°; C5-C6-C7-C8 -72°; C6-C7-C8-N9 -13°; C7-C8-O10-C11 -169°; C8-O10-C11-C12 89° | 0.0 |
| 2 | C1-O2-C3-C4 179°; C5-C6-C7-C8 -93°; C6-C7-C8-N9 1°; C7-C8-O10-C11 176°; C8-O10-C11-C12 -174° | 2.0 |
| 3 | C1-O2-C3-C4 1°; C5-C6-C7-C8 -85°; C6-C7-C8-N9 6°; C7-C8-O10-C11 -178°; C8-O10-C11-C12 -80° | 2.4 |
| 4 | C1-O2-C3-C4 -179°; C5-C6-C7-C8 93°; C6-C7-C8-N9 -1°; C7-C8-O10-C11 -179°; C8-O10-C11-C12 177° | 4.2 |

COc1ccc(CC(=N)OCCF)cc1

| conformer | shape | ΔE (kJ/mol) |
| --- | --- | --- |
| 1 | C1-O2-C3-C4 -179°; C5-C6-C7-C8 86°; C6-C7-C8-N9 0°; C7-C8-O10-C11 -178°; C8-O10-C11-C12 178° | 0.0 |
| 2 | C1-O2-C3-C4 -1°; C5-C6-C7-C8 89°; C6-C7-C8-N9 0°; C7-C8-O10-C11 -178°; C8-O10-C11-C12 179° | 0.1 |
| 3 | C1-O2-C3-C4 0°; C5-C6-C7-C8 -91°; C6-C7-C8-N9 112°; C7-C8-O10-C11 178°; C8-O10-C11-C12 -179° | 6.0 |
| 4 | C1-O2-C3-C4 0°; C5-C6-C7-C8 -99°; C6-C7-C8-N9 -112°; C7-C8-O10-C11 -177°; C8-O10-C11-C12 176° | 10.3 |
| 5 | C1-O2-C3-C4 180°; C5-C6-C7-C8 65°; C6-C7-C8-N9 -113°; C7-C8-O10-C11 -177°; C8-O10-C11-C12 178° | 10.4 |

COc1ccc(CC(=N)OCCN)cc1

| conformer | shape | ΔE (kJ/mol) |
| --- | --- | --- |
| 1 | C1-O2-C3-C4 0°; C5-C6-C7-C8 -94°; C6-C7-C8-N9 0°; C7-C8-O10-C11 180°; C8-O10-C11-C12 -85° | 0.0 |
| 2 | C1-O2-C3-C4 179°; C5-C6-C7-C8 90°; C6-C7-C8-N9 110°; C7-C8-O10-C11 168°; C8-O10-C11-C12 -81° | 0.8 |
| 3 | C1-O2-C3-C4 1°; C5-C6-C7-C8 -89°; C6-C7-C8-N9 118°; C7-C8-O10-C11 173°; C8-O10-C11-C12 -164° | 1.2 |
| 4 | C1-O2-C3-C4 -179°; C5-C6-C7-C8 90°; C6-C7-C8-N9 0°; C7-C8-O10-C11 -180°; C8-O10-C11-C12 -178° | 3.1 |
| 5 | C1-O2-C3-C4 179°; C5-C6-C7-C8 -87°; C6-C7-C8-N9 -4°; C7-C8-O10-C11 -179°; C8-O10-C11-C12 -72° | 4.5 |

COc1ccc(CC(=N)OCN(C)C)cc1

| conformer | shape | ΔE (kJ/mol) |
| --- | --- | --- |
| 1 | C1-O2-C3-C4 179°; C5-C6-C7-C8 -87°; C6-C7-C8-N9 0°; C7-C8-O10-C11 180°; C8-O10-C11-N12 180° | 0.0 |
| 2 | C1-O2-C3-C4 179°; C5-C6-C7-C8 -87°; C6-C7-C8-N9 -4°; C7-C8-O10-C11 180°; C8-O10-C11-N12 102° | 1.5 |
| 3 | C1-O2-C3-C4 179°; C5-C6-C7-C8 -89°; C6-C7-C8-N9 -118°; C7-C8-O10-C11 -174°; C8-O10-C11-N12 167° | 4.4 |
| 4 | C1-O2-C3-C4 0°; C5-C6-C7-C8 -97°; C6-C7-C8-N9 -114°; C7-C8-O10-C11 -175°; C8-O10-C11-N12 175° | 4.6 |
| 5 | C1-O2-C3-C4 -1°; C5-C6-C7-C8 41°; C6-C7-C8-N9 -117°; C7-C8-O10-C11 -174°; C8-O10-C11-N12 169° | 6.4 |

COc1ccc(CC(=N)OC[SiH3])cc1

| conformer | shape | ΔE (kJ/mol) |
| --- | --- | --- |
| 1 | C1-O2-C3-C4 0°; C5-C6-C7-C8 -94°; C6-C7-C8-N9 0°; C7-C8-O10-C11 180°; C8-O10-C11-Si12 179° | 0.0 |
| 2 | C1-O2-C3-C4 0°; C5-C6-C7-C8 93°; C6-C7-C8-N9 -1°; C7-C8-O10-C11 179°; C8-O10-C11-Si12 -85° | 1.9 |
| 3 | C1-O2-C3-C4 178°; C5-C6-C7-C8 -88°; C6-C7-C8-N9 -1°; C7-C8-O10-C11 179°; C8-O10-C11-Si12 -84° | 2.1 |